Conformers, calculated (gas phase, atoms numbered as in the SMILES, hydrogens last, machine-learned potential, ±0.4 kJ/mol):

C=C(C)/C=C\C(=O)OCC=O

conformer: shape | relative energy (kJ/mol)
- 1: C1-C2-C4-C5 -173°; C4-C5-C6-O7 40°; C5-C6-O8-C9 177°; C6-O8-C9-C10 -73°; O8-C9-C10-O11 -1° | 0.0
- 2: C1-C2-C4-C5 -173°; C4-C5-C6-O7 38°; C5-C6-O8-C9 -172°; C6-O8-C9-C10 75°; O8-C9-C10-O11 1° | 3.0
- 3: C1-C2-C4-C5 -50°; C4-C5-C6-O7 -35°; C5-C6-O8-C9 -175°; C6-O8-C9-C10 73°; O8-C9-C10-O11 1° | 6.2
- 4: C1-C2-C4-C5 52°; C4-C5-C6-O7 -157°; C5-C6-O8-C9 -177°; C6-O8-C9-C10 75°; O8-C9-C10-O11 1° | 7.4

C=C(C)/C=C\C(=O)OCCc1ccccc1

- 1: C1-C2-C4-C5 -172°; C4-C5-C6-O7 38°; C5-C6-O8-C9 -178°; C6-O8-C9-C10 -81°; O8-C9-C10-C11 -178° | 0.0
- 2: C1-C2-C4-C5 -173°; C4-C5-C6-O7 36°; C5-C6-O8-C9 179°; C6-O8-C9-C10 -79°; O8-C9-C10-C11 -61° | 1.5
- 3: C1-C2-C4-C5 -171°; C4-C5-C6-O7 35°; C5-C6-O8-C9 -175°; C6-O8-C9-C10 78°; O8-C9-C10-C11 56° | 1.7
- 4: C1-C2-C4-C5 172°; C4-C5-C6-O7 -33°; C5-C6-O8-C9 179°; C6-O8-C9-C10 -180°; O8-C9-C10-C11 -179° | 2.4
- 5: C1-C2-C4-C5 172°; C4-C5-C6-O7 -36°; C5-C6-O8-C9 179°; C6-O8-C9-C10 172°; O8-C9-C10-C11 -67° | 2.6

C=C(C)/C=C/C(=O)OCO

- 1: C1-C2-C4-C5 179°; C4-C5-C6-O7 -1°; C5-C6-O8-C9 -178°; C6-O8-C9-O10 -68°; O8-C9-O10-H20 73°; hydrogen bond O10-H···O7 2.19 Å | 0.0
- 2: C1-C2-C4-C5 -180°; C4-C5-C6-O7 -178°; C5-C6-O8-C9 179°; C6-O8-C9-O10 68°; O8-C9-O10-H20 -73°; hydrogen bond O10-H···O7 2.19 Å | 2.0
- 3: C1-C2-C4-C5 34°; C4-C5-C6-O7 -1°; C5-C6-O8-C9 178°; C6-O8-C9-O10 68°; O8-C9-O10-H20 -73°; hydrogen bond O10-H···O7 2.19 Å | 13.6
- 4: C1-C2-C4-C5 35°; C4-C5-C6-O7 -180°; C5-C6-O8-C9 178°; C6-O8-C9-O10 68°; O8-C9-O10-H20 -73°; hydrogen bond O10-H···O7 2.20 Å | 15.6
- 5: C1-C2-C4-C5 180°; C4-C5-C6-O7 -1°; C5-C6-O8-C9 -180°; C6-O8-C9-O10 180°; O8-C9-O10-H20 -69° | 15.9

C=C(C)/C=C\C(=O)OCO

- 1: C1-C2-C4-C5 174°; C4-C5-C6-O7 -33°; C5-C6-O8-C9 176°; C6-O8-C9-O10 68°; O8-C9-O10-H20 -73°; hydrogen bond O10-H···O7 2.20 Å | 0.0
- 2: C1-C2-C4-C5 175°; C4-C5-C6-O7 118°; C5-C6-O8-C9 -176°; C6-O8-C9-O10 -67°; O8-C9-O10-H20 74°; hydrogen bond O10-H···O7 2.21 Å | 4.4
- 3: C1-C2-C4-C5 58°; C4-C5-C6-O7 17°; C5-C6-O8-C9 -180°; C6-O8-C9-O10 68°; O8-C9-O10-H20 -73°; hydrogen bond O10-H···O7 2.20 Å | 6.2
- 4: C1-C2-C4-C5 59°; C4-C5-C6-O7 -145°; C5-C6-O8-C9 -177°; C6-O8-C9-O10 -69°; O8-C9-O10-H20 72°; hydrogen bond O10-H···O7 2.19 Å | 6.8
- 5: C1-C2-C4-C5 -172°; C4-C5-C6-O7 31°; C5-C6-O8-C9 -177°; C6-O8-C9-O10 -178°; O8-C9-O10-H20 -69° | 15.6

C=C(C)/C=C\C(=O)OCOC

- 1: C1-C2-C4-C5 172°; C4-C5-C6-O7 -35°; C5-C6-O8-C9 177°; C6-O8-C9-O10 -180°; O8-C9-O10-C11 -70° | 0.0
- 2: C1-C2-C4-C5 171°; C4-C5-C6-O7 -32°; C5-C6-O8-C9 177°; C6-O8-C9-O10 -180°; O8-C9-O10-C11 70° | 0.3
- 3: C1-C2-C4-C5 87°; C4-C5-C6-O7 22°; C5-C6-O8-C9 178°; C6-O8-C9-O10 -100°; O8-C9-O10-C11 74° | 3.0
- 4: C1-C2-C4-C5 -175°; C4-C5-C6-O7 -124°; C5-C6-O8-C9 -179°; C6-O8-C9-O10 175°; O8-C9-O10-C11 70° | 3.0
- 5: C1-C2-C4-C5 -175°; C4-C5-C6-O7 -127°; C5-C6-O8-C9 -178°; C6-O8-C9-O10 170°; O8-C9-O10-C11 69° | 3.1

C=C(C)/C=C\C(=O)OCc1ccccc1

- 1: C1-C2-C4-C5 176°; C4-C5-C6-O7 -59°; C5-C6-O8-C9 -175°; C6-O8-C9-C10 77°; O8-C9-C10-C11 69° | 0.0
- 2: C1-C2-C4-C5 -174°; C4-C5-C6-O7 57°; C5-C6-O8-C9 176°; C6-O8-C9-C10 -79°; O8-C9-C10-C11 105° | 0.0
- 3: C1-C2-C4-C5 -173°; C4-C5-C6-O7 40°; C5-C6-O8-C9 -176°; C6-O8-C9-C10 87°; O8-C9-C10-C11 84° | 2.3
- 4: C1-C2-C4-C5 -170°; C4-C5-C6-O7 30°; C5-C6-O8-C9 -174°; C6-O8-C9-C10 82°; O8-C9-C10-C11 75° | 2.3
- 5: C1-C2-C4-C5 -172°; C4-C5-C6-O7 32°; C5-C6-O8-C9 -178°; C6-O8-C9-C10 180°; O8-C9-C10-C11 81° | 4.5